Effects of one substituent, computed (isolated molecules, 298.15 K, machine-learned potential, ±2 kJ/mol)

Addition of bromine to the C=C bond with BrBr:

substituent        molecule                     product                           reaction enthalpy (kJ/mol)
H                  OB(O)C1C=CC1                 OB(O)C1CC(Br)C1Br                 -145
dimethylphosphino  CP(C)C1=CC(B(O)O)C1          CP(C)C1(Br)CC(B(O)O)C1Br          -144
cyanomethyl        N#CCC1=CC(B(O)O)C1           N#CCC1(Br)CC(B(O)O)C1Br           -141
chloromethyl       OB(O)C1C=C(CCl)C1            OB(O)C1CC(Br)(CCl)C1Br            -137
acetyl             CC(=O)C1=CC(B(O)O)C1         CC(=O)C1(Br)CC(B(O)O)C1Br         -127
4-pyridyl          OB(O)C1C=C(c2ccncc2)C1       OB(O)C1CC(Br)(c2ccncc2)C1Br       -123
4-cyanophenyl      N#Cc1ccc(C2=CC(B(O)O)C2)cc1  N#Cc1ccc(C2(Br)CC(B(O)O)C2Br)cc1  -122

Bond dissociation enthalpy:

substituent      molecule                   product                            bond dissociation enthalpy (kJ/mol)
dimethylamino    C#Cc1cc(N(C)C)ccn1         C#Cc1[c]c(N(C)C)ccn1 + [H]         471
isopropyl        C#Cc1cc(C(C)C)ccn1         C#Cc1[c]c(C(C)C)ccn1 + [H]         474
vinyl            C#Cc1cc(C=C)ccn1           C#Cc1[c]c(C=C)ccn1 + [H]           475
aminomethyl      C#Cc1cc(CN)ccn1            C#Cc1[c]c(CN)ccn1 + [H]            476
hydroxy          C#Cc1cc(O)ccn1             C#Cc1[c]c(O)ccn1 + [H]             479
formyl           C#Cc1cc(C=O)ccn1           C#Cc1[c]c(C=O)ccn1 + [H]           479
acetoxy          C#Cc1cc(OC(C)=O)ccn1       C#Cc1[c]c(OC(C)=O)ccn1 + [H]       479
methylsulfonyl   C#Cc1cc(S(C)(=O)=O)ccn1    C#Cc1[c]c(S(C)(=O)=O)ccn1 + [H]    483
trifluoromethyl  C#Cc1cc(C(F)(F)F)ccn1      C#Cc1[c]c(C(F)(F)F)ccn1 + [H]      483
cyano            C#Cc1cc(C#N)ccn1           C#Cc1[c]c(C#N)ccn1 + [H]           484
fluoro           C#Cc1cc(F)ccn1             C#Cc1[c]c(F)ccn1 + [H]             487
nitro            C#Cc1cc([N+](=O)[O-])ccn1  C#Cc1[c]c([N+](=O)[O-])ccn1 + [H]  489

Proton affinity:

substituent    molecule               product                    proton affinity (kJ/mol)
chloro         C#Cc1cnc(Cl)cn1        C#Cc1c[nH+]c(Cl)cn1        850
bromo          C#Cc1cnc(Br)cn1        C#Cc1c[nH+]c(Br)cn1        855
hydroxy        C#Cc1cnc(O)cn1         C#Cc1c[nH+]c(O)cn1         860
carboxy        C#Cc1cnc(C(=O)O)cn1    C#Cc1c[nH+]c(C(=O)O)cn1    870
mercapto       C#Cc1cnc(S)cn1         C#Cc1c[nH+]c(S)cn1         871
acetyl         C#Cc1cnc(C(C)=O)cn1    C#Cc1c[nH+]c(C(C)=O)cn1    882
ethyl          C#Cc1cnc(CC)cn1        C#Cc1c[nH+]c(CC)cn1        897
cyclopropyl    C#Cc1cnc(C2CC2)cn1     C#Cc1c[nH+]c(C2CC2)cn1     900
isopropyl      C#Cc1cnc(C(C)C)cn1     C#Cc1c[nH+]c(C(C)C)cn1     901
hydroxymethyl  C#Cc1cnc(CO)cn1        C#Cc1c[nH+]c(CO)cn1        904
tert-butyl     C#Cc1cnc(C(C)(C)C)cn1  C#Cc1c[nH+]c(C(C)(C)C)cn1  909
aminomethyl    C#Cc1cnc(CN)cn1        C#Cc1c[nH+]c(CN)cn1        931